Conformers (computed, gas phase, atoms numbered as in the SMILES, hydrogens last, machine-learned potential, ±0.4 kJ/mol)

**CC(=O)N[C@@H]1CCCC[C@@H]1S(C)(=O)=O**

| conformer | shape | relative energy (kJ/mol) |
| --- | --- | --- |
| 1 | C1-C2-N4-C5 -171°; C2-N4-C5-C6 -81°; C9-C10-S11-C12 -173°; N4 on C5 axial; S11 on C10 equatorial; hydrogen bond N4-H···O13 2.13 Å | 0.00 |
| 2 | C1-C2-N4-C5 175°; C2-N4-C5-C6 -83°; C9-C10-S11-C12 68°; N4 on C5 equatorial; S11 on C10 axial; hydrogen bond N4-H···O13 2.01 Å | 5.58 |
| 3 | C1-C2-N4-C5 19°; C2-N4-C5-C6 -152°; C9-C10-S11-C12 145°; N4 on C5 equatorial; S11 on C10 axial | 16.69 |
| 4 | C1-C2-N4-C5 -3°; C2-N4-C5-C6 -108°; C9-C10-S11-C12 78°; N4 on C5 axial; S11 on C10 equatorial | 23.12 |
| 5 | C1-C2-N4-C5 -174°; C2-N4-C5-C6 -156°; C9-C10-S11-C12 76°; hydrogen bond N4-H···O14 2.28 Å | 23.40 |

**CC(=O)N[C@@H]1CCCC[C@H]1S(C)(=O)=O**

| conformer | shape | relative energy (kJ/mol) |
| --- | --- | --- |
| 1 | C1-C2-N4-C5 -173°; C2-N4-C5-C6 -83°; C9-C10-S11-C12 78°; N4 on C5 equatorial; S11 on C10 equatorial; hydrogen bond N4-H···O13 2.12 Å | 0.00 |
| 2 | C1-C2-N4-C5 -177°; C2-N4-C5-C6 64°; C9-C10-S11-C12 -153°; N4 on C5 equatorial; S11 on C10 equatorial | 5.26 |
| 3 | C1-C2-N4-C5 179°; C2-N4-C5-C6 -161°; C9-C10-S11-C12 -155°; N4 on C5 axial; S11 on C10 axial | 5.56 |
| 4 | C1-C2-N4-C5 176°; C2-N4-C5-C6 -160°; C9-C10-S11-C12 -154°; N4 on C5 axial; S11 on C10 axial | 5.59 |
| 5 | C1-C2-N4-C5 -169°; C2-N4-C5-C6 -77°; C9-C10-S11-C12 -51°; N4 on C5 equatorial; S11 on C10 equatorial; hydrogen bond N4-H···O13 2.07 Å | 6.11 |

**Nc1ccc(/C=C/C=N/CF)cc1**

| conformer | shape | relative energy (kJ/mol) |
| --- | --- | --- |
| 1 | H14-N1-C2-C3 158°; C4-C5-C6-C7 -1°; C6-C7-C8-N9 -180°; C8-N9-C10-F11 1° | 0.00 |
| 2 | H14-N1-C2-C3 -25°; C4-C5-C6-C7 -179°; C6-C7-C8-N9 0°; C8-N9-C10-F11 0° | 11.61 |
| 3 | H14-N1-C2-C3 -25°; C4-C5-C6-C7 177°; C6-C7-C8-N9 180°; C8-N9-C10-F11 -130° | 12.11 |